Computed isomers of C12H10N8O2 (isolated molecules, 298.15 K, ±4 kJ/mol)

isomer,enthalpy above the lowest of these (kJ/mol)
N#Cc1cc2c(NC(=O)Nc3nc(CO)n[nH]3)[nH]cc2cn1,0.0
NNc1ncc([N+](=O)[O-])n1/C=C\c1cccc2cnnnc12,577.4